**Calculated electron affinities of radicals (isolated molecules, 298.15 K, from a machine-learned potential, ±0.5 kcal/mol)**

{"radical": "CC(=O)[CH]NC(=O)NCO", "anion": "CC(=O)[CH-]NC(=O)NCO", "electron_affinity_kcal_per_mol": 49.0}
{"radical": "[CH2]C(=O)CNC(=O)NCO", "anion": "[CH2-]C(=O)CNC(=O)NCO", "electron_affinity_kcal_per_mol": 63.2}
{"radical": "CC(=O)CNC(=O)NC[O]", "anion": "CC(=O)CNC(=O)NC[O-]", "electron_affinity_kcal_per_mol": 66.0}
{"radical": "CC(=O)CNC(=O)[N]CO", "anion": "CC(=O)CNC(=O)[N-]CO", "electron_affinity_kcal_per_mol": 66.7}
{"radical": "CC(=O)C[N]C(=O)NCO", "anion": "CC(=O)C[N-]C(=O)NCO", "electron_affinity_kcal_per_mol": 72.4}